Conformers, computed (isolated molecules, atoms numbered as in the SMILES, hydrogens last, ±0.4 kJ/mol)

CC(=O)[C@@H]1CC[C@@H](C)C[C@@H]2CCNC[C@@]21[Si](C)(C)C:

{"conformer": "1", "shape": "C1-C2-C4-C5 -133°; C14-C15-Si16-C17 79°; C9 on C10 equatorial; Si16 on C15 equatorial; C4 on C15 axial", "energy_above_the_lowest_kj_per_mol": 0.0}
{"conformer": "2", "shape": "C1-C2-C4-C5 -123°; C14-C15-Si16-C17 40°; C9 on C10 equatorial; Si16 on C15 equatorial; C4 on C15 axial", "energy_above_the_lowest_kj_per_mol": 1.3}
{"conformer": "3", "shape": "C1-C2-C4-C5 -89°; C14-C15-Si16-C17 57°", "energy_above_the_lowest_kj_per_mol": 2.8}
{"conformer": "4", "shape": "C1-C2-C4-C5 -75°; C14-C15-Si16-C17 -24°; C9 on C10 axial; Si16 on C15 axial; C4 on C15 equatorial", "energy_above_the_lowest_kj_per_mol": 9.6}

CC(=O)[C@@H]1CC[C@@H](C)C[C@H]2CCNC[C@@]21[Si](C)(C)C:

{"conformer": "1", "shape": "C1-C2-C4-C5 34°; C14-C15-Si16-C17 -146°; C9 on C10 equatorial; Si16 on C15 axial; C4 on C15 equatorial", "energy_above_the_lowest_kj_per_mol": 0.0}
{"conformer": "2", "shape": "C1-C2-C4-C5 -95°; C14-C15-Si16-C17 -150°; C9 on C10 equatorial; Si16 on C15 axial; C4 on C15 equatorial", "energy_above_the_lowest_kj_per_mol": 1.6}
{"conformer": "3", "shape": "C1-C2-C4-C5 -110°; C14-C15-Si16-C17 -156°; C9 on C10 equatorial; Si16 on C15 axial; C4 on C15 equatorial", "energy_above_the_lowest_kj_per_mol": 3.7}

CC(=O)[C@@H]1CC[C@@H](C)C[C@H]2CCNC[C@]21[Si](C)(C)C:

{"conformer": "1", "shape": "C1-C2-C4-C5 -95°; C14-C15-Si16-C17 16°; C9 on C10 equatorial; Si16 on C15 equatorial; C4 on C15 axial", "energy_above_the_lowest_kj_per_mol": 0.0}
{"conformer": "2", "shape": "C1-C2-C4-C5 -149°; C14-C15-Si16-C17 -78°; C9 on C10 axial; Si16 on C15 axial; C4 on C15 equatorial", "energy_above_the_lowest_kj_per_mol": 1.3}
{"conformer": "3", "shape": "C1-C2-C4-C5 -136°; C14-C15-Si16-C17 161°; C9 on C10 axial; Si16 on C15 axial; C4 on C15 equatorial", "energy_above_the_lowest_kj_per_mol": 1.5}
{"conformer": "4", "shape": "C1-C2-C4-C5 32°; C14-C15-Si16-C17 -76°; C9 on C10 equatorial; Si16 on C15 equatorial; C4 on C15 axial", "energy_above_the_lowest_kj_per_mol": 12.6}